**Computed electron affinities of radicals (gas phase, 298.15 K, ±0.5 kcal/mol)**

radical: anion, electron affinity (kcal/mol)
[CH2]S(=O)(=O)c1cccc(F)n1: [CH2-]S(=O)(=O)c1cccc(F)n1, 59.2